Geometry and vibrations (computed, gas phase, Å, at the energy minimum)

Nc1ccc([C@H]2CC[C@@H](F)C2=O)cc1, C11H12FNO

26
Nc1ccc([C@H]2CC[C@@H](F)C2=O)cc1 C11H12FNO
C -3.318 -0.674 0.066
C 1.860 1.656 0.055
C 0.624 1.054 -0.119
C -2.938 -0.323 -1.353
H -0.813 -2.021 0.096
C -0.907 -0.940 -0.049
H -3.580 -1.734 0.105
C 2.959 0.908 0.487
H -4.172 -0.096 0.409
H -1.902 0.662 1.006
C 1.541 -1.046 0.557
F -2.913 1.067 -1.486
H 1.979 2.713 -0.147
H 4.981 0.910 0.650
H 4.335 2.367 0.189
C 0.441 -0.306 0.134
H -0.209 1.654 -0.468
O -0.895 -0.976 -2.498
H -2.027 -0.885 1.836
H 1.429 -2.105 0.749
C -2.030 -0.410 0.858
C -1.475 -0.779 -1.464
H 3.624 -1.046 1.072
H -3.568 -0.724 -2.141
C 2.784 -0.452 0.736
N 4.189 1.527 0.723

Frequencies (harmonic, cm-1): 26, 35, 70, 122, 174, 218, 223, 272, 287, 359, 379, 385, 416, 480, 510, 539, 583, 625, 640, 654, 672, 739, 806, 828, 834, 845, 852, 900, 920, 949, 967, 973, 1008, 1034, 1045, 1087, 1095, 1144, 1153, 1190, 1200, 1204, 1216, 1285, 1294, 1307, 1318, 1334, 1346, 1356, 1366, 1373, 1473, 1478, 1506, 1561, 1634, 1658, 1676, 1811, 3022, 3048, 3071, 3122, 3125, 3129, 3162, 3167, 3180, 3184, 3566, 3668
Zero-point energy: 555.5 kJ/mol
Entropy at 298.15 K (vibrations below 60 cm^-1 counted as 60): 458.5 J/(mol K)
Rotational constants (GHz): 1.639, 0.369, 0.358

OCC[C@H]1CC[C@H]2CCOC[C@@H]2C1, C11H20O2

33
OCC[C@H]1CC[C@H]2CCOC[C@@H]2C1 C11H20O2
C 1.993 -1.848 -0.292
H -1.221 -0.715 2.404
H 2.355 -1.054 0.365
H 1.188 -3.093 1.214
O -0.785 2.326 -2.134
C -0.431 -1.774 0.717
H -0.478 4.140 -1.321
C -0.535 1.212 0.513
C -0.858 3.173 -1.000
C -0.244 -0.845 1.928
C 0.292 0.548 1.603
O 3.010 -2.826 -0.488
H 0.395 -1.337 2.664
H -1.057 -1.662 -1.351
H -1.139 -2.543 1.038
H -1.576 1.278 0.862
H -1.253 0.477 -2.780
H 0.283 1.162 2.507
C 0.817 -2.576 0.325
C -0.529 0.346 -0.744
H -2.163 -0.909 -0.217
C -1.101 -1.038 -0.453
H -2.362 1.125 -1.557
H 1.714 -1.401 -1.249
H 0.998 2.589 -0.105
H 0.518 -3.354 -0.381
H 3.764 -2.401 -0.898
H 1.333 0.500 1.271
H -0.162 3.280 1.030
H 0.508 0.265 -1.083
H -1.909 3.296 -0.706
C -0.061 2.617 0.167
C -1.305 1.041 -1.850

Frequencies (harmonic, cm-1): 30, 76, 102, 119, 176, 208, 235, 268, 284, 306, 337, 361, 381, 419, 441, 476, 491, 508, 605, 731, 763, 786, 798, 853, 868, 903, 928, 956, 978, 990, 1014, 1020, 1040, 1065, 1077, 1087, 1105, 1123, 1132, 1155, 1168, 1180, 1198, 1216, 1228, 1237, 1259, 1278, 1292, 1309, 1312, 1326, 1335, 1345, 1360, 1370, 1375, 1383, 1390, 1395, 1397, 1406, 1413, 1424, 1460, 1481, 1485, 1489, 1499, 1500, 1504, 1510, 1534, 2960, 2967, 2976, 3001, 3011, 3016, 3023, 3024, 3028, 3036, 3038, 3051, 3056, 3063, 3071, 3076, 3086, 3093, 3107, 3857
Zero-point energy: 794.2 kJ/mol
Entropy at 298.15 K (vibrations below 60 cm^-1 counted as 60): 458.8 J/(mol K)
Rotational constants (GHz): 1.277, 0.473, 0.441

N#CCC(=O)Cc1ccco1, C8H7NO2

18
N#CCC(=O)Cc1ccco1 C8H7NO2
H 0.292 2.226 1.012
C 0.686 -1.731 1.536
H -2.240 -0.572 0.413
H 1.533 -1.154 -0.277
C 1.682 -0.969 0.789
O -0.100 1.093 -1.412
H -0.357 0.826 1.883
C -0.588 0.693 -0.201
H -0.660 0.777 -3.379
H -2.663 -0.734 -2.297
C -1.887 -0.194 -1.785
N -0.113 -2.300 2.147
C -1.674 -0.101 -0.371
C 1.571 0.540 1.031
H 2.685 -1.284 1.063
C -0.909 0.544 -2.360
C 0.179 1.144 0.987
O 2.562 1.195 1.220

Frequencies (harmonic, cm-1): 38, 57, 68, 89, 136, 268, 323, 353, 384, 463, 495, 578, 610, 652, 737, 756, 786, 832, 886, 899, 916, 948, 958, 977, 1034, 1101, 1150, 1177, 1191, 1240, 1254, 1290, 1307, 1324, 1424, 1450, 1456, 1547, 1645, 1792, 2299, 3061, 3064, 3126, 3139, 3261, 3271, 3294
Zero-point energy: 353.6 kJ/mol
Entropy at 298.15 K (vibrations below 60 cm^-1 counted as 60): 421.1 J/(mol K)
Rotational constants (GHz): 1.661, 0.921, 0.688